**Geometry and vibrations (calculated, gas phase, Å, at the energy minimum)**

C1CC[C@H]2CC[C@H]2OC1, C8H14O

Vibrational wavenumbers, cm⁻¹: 109, 163, 243, 272, 299, 321, 416, 430, 508, 583, 654, 760, 780, 839, 855, 892, 913, 948, 956, 975, 1000, 1037, 1061, 1077, 1118, 1133, 1170, 1175, 1218, 1225, 1240, 1262, 1266, 1284, 1293, 1311, 1330, 1349, 1374, 1392, 1401, 1404, 1418, 1476, 1483, 1490, 1495, 1504, 1510, 2995, 3000, 3015, 3024, 3027, 3050, 3065, 3067, 3072, 3078, 3080, 3084, 3120, 3142
Zero-point energy: 551.7 kJ/mol
Entropy at 298.15 K (vibrations below 60 cm^-1 counted as 60): 362.4 J/(mol K)
Rotational constants (GHz): 2.788, 1.498, 1.098

23
C1CC[C@H]2CC[C@H]2OC1 C8H14O
O -1.0343 1.2466 0.2847
H -2.6173 -0.9802 1.7985
H 1.2087 -0.1025 1.1980
C -0.4381 1.7948 -0.8813
C 1.7279 0.4143 -0.8340
C -1.3249 -0.1206 0.1686
H 1.5795 -0.0199 -1.8277
H 1.3427 2.2878 0.1547
H -0.8009 2.8193 -0.9636
H -2.1461 -0.2732 -0.5412
C 1.0774 1.7931 -0.7824
C 1.2148 -0.5749 0.2118
H 1.9022 -1.4222 0.2715
H -0.7749 1.2480 -1.7699
C -0.1661 -1.1155 -0.1143
H 1.4763 2.4092 -1.5927
C -0.7681 -2.0235 0.9871
H -1.0619 -0.2873 2.3018
H -0.0559 -2.4712 1.6776
H -1.4036 -2.8059 0.5776
H 2.8055 0.5396 -0.7115
C -1.5833 -0.8164 1.5067
H -0.1596 -1.5393 -1.1200

C=Cc1cc(OC)ncc1OCC, C10H13NO2

Vibrational wavenumbers, cm⁻¹: 51, 73, 91, 116, 130, 151, 168, 201, 223, 254, 269, 326, 352, 395, 440, 453, 533, 561, 598, 626, 716, 758, 780, 794, 838, 892, 900, 930, 942, 950, 1023, 1061, 1079, 1096, 1149, 1174, 1186, 1190, 1206, 1248, 1268, 1312, 1322, 1326, 1360, 1405, 1423, 1435, 1456, 1488, 1493, 1494, 1510, 1511, 1523, 1538, 1608, 1661, 1680, 3013, 3051, 3053, 3056, 3127, 3134, 3140, 3153, 3165, 3194, 3207, 3211, 3246
Zero-point energy: 565.1 kJ/mol
Entropy at 298.15 K (vibrations below 60 cm^-1 counted as 60): 475.1 J/(mol K)
Rotational constants (GHz): 1.201, 0.502, 0.358

26
C=Cc1cc(OC)ncc1OCC C10H13NO2
H -1.6124 -1.3688 -0.8144
C -0.4108 0.0272 0.2979
H -3.3839 0.9361 2.6769
H 1.6185 -2.3437 -3.4785
C 1.6563 0.5606 -0.7698
H 2.5901 1.0970 -0.8481
H 2.5588 -1.3052 -4.5855
C 1.7523 -1.3336 -3.8608
C 1.2780 -0.3138 -1.7965
H -2.5775 -0.3916 3.5196
H 3.2432 1.5958 1.2712
C 0.8115 0.7364 0.3074
H 0.8190 -1.0067 -4.3147
H 0.2891 1.9889 2.0027
O 2.1491 -0.4469 -2.8210
O -1.2301 0.2210 1.3684
H -2.2462 -1.5723 1.3431
H -4.1240 -0.6692 2.7083
C -2.4543 -0.4995 1.3810
C 1.1321 1.6264 1.4313
H -3.0456 -0.2345 0.5002
C -0.6916 -0.8073 -0.7671
H 2.5393 2.6414 2.6197
C 2.3715 1.9751 1.7869
C -3.1788 -0.1319 2.6510
N 0.1465 -0.9810 -1.8093

CC[C@H](OC(C)=O)C(C)C, C8H16O2

Vibrational wavenumbers, cm⁻¹: 31, 44, 66, 82, 102, 163, 188, 222, 247, 251, 287, 312, 338, 401, 451, 490, 589, 619, 637, 776, 834, 901, 917, 930, 974, 979, 1012, 1044, 1056, 1070, 1081, 1128, 1166, 1198, 1219, 1282, 1304, 1317, 1360, 1363, 1391, 1406, 1412, 1418, 1421, 1429, 1479, 1486, 1488, 1493, 1503, 1506, 1514, 1515, 1520, 1796, 3022, 3035, 3040, 3041, 3042, 3064, 3077, 3093, 3107, 3114, 3119, 3119, 3121, 3123, 3139, 3181
Zero-point energy: 608.0 kJ/mol
Entropy at 298.15 K (vibrations below 60 cm^-1 counted as 60): 464.9 J/(mol K)
Rotational constants (GHz): 1.410, 1.101, 0.790

26
CC[C@H](OC(C)=O)C(C)C C8H16O2
C -1.8323 -1.4719 0.5884
C 1.3873 0.6441 1.1362
O 0.6149 -1.6091 -1.8744
H 0.8217 -1.2517 0.3070
H 3.1436 -0.3314 0.3253
H -1.2216 0.5916 -3.0544
H 2.5664 1.0272 -0.6357
C 0.3703 -0.2761 0.4886
O 0.0393 0.2943 -0.8012
H 1.5446 0.2998 2.1608
H -0.6090 -0.8955 2.2421
H -1.0614 1.5371 2.1320
H 3.4279 1.3221 0.8706
C 0.2078 -0.4758 -1.8919
H -2.1807 -1.0766 -0.3668
H 0.9752 1.6521 1.1957
H -1.9268 1.3212 0.6089
C -1.6578 0.8380 1.5481
C -0.9185 -0.4685 1.2828
H -2.5759 0.6420 2.1012
C -0.1815 0.2807 -3.1287
H -2.7097 -1.6769 1.2008
H 0.4254 1.1797 -3.2134
H -1.3179 -2.4124 0.3940
C 2.7091 0.6666 0.3823
H -0.0403 -0.3505 -3.9984

CC(=O)Oc1ccnc(C#N)c1, C8H6N2O2

Vibrational wavenumbers, cm⁻¹: 33, 66, 91, 116, 139, 164, 265, 322, 368, 375, 480, 490, 538, 567, 586, 631, 697, 746, 777, 840, 878, 908, 978, 993, 1009, 1032, 1071, 1119, 1168, 1231, 1273, 1294, 1315, 1411, 1435, 1479, 1487, 1506, 1618, 1637, 1837, 2289, 3068, 3145, 3188, 3191, 3223, 3242
Zero-point energy: 336.9 kJ/mol
Entropy at 298.15 K (vibrations below 60 cm^-1 counted as 60): 432.1 J/(mol K)
Rotational constants (GHz): 2.332, 0.509, 0.437

18
CC(=O)Oc1ccnc(C#N)c1 C8H6N2O2
C 2.4764 -0.1566 0.4521
N 0.8986 -3.4629 3.3877
H 3.4702 0.2371 0.2888
C 1.0331 -2.6329 2.5930
C 0.1558 -0.2032 -0.0493
C 1.1502 -1.6004 1.5907
H -3.2775 0.9780 -1.4235
C 0.0079 -1.1908 0.9107
C -1.2483 1.4591 -0.9963
C -2.4734 1.5755 -1.8452
N 2.3734 -1.1043 1.3826
H -0.9579 -1.6269 1.1155
H -2.2566 1.1867 -2.8387
O -0.9697 0.1320 -0.7680
H -2.7642 2.6171 -1.9111
O -0.5879 2.3554 -0.5624
H 1.5603 1.1047 -1.0313
C 1.4097 0.3326 -0.2952

CSC[P@](CC(=O)c1cnc(P(C)C)s1)c1nc(Br)ns1, C11H14BrN3OP2S3

Vibrational wavenumbers, cm⁻¹: 12, 23, 28, 32, 46, 49, 66, 72, 82, 93, 116, 145, 158, 170, 173, 185, 190, 200, 208, 213, 254, 257, 288, 304, 306, 320, 326, 340, 369, 411, 441, 500, 513, 562, 582, 632, 654, 669, 679, 687, 693, 712, 730, 734, 766, 778, 780, 799, 822, 832, 880, 889, 898, 912, 923, 971, 980, 990, 991, 1054, 1057, 1137, 1159, 1199, 1202, 1205, 1230, 1308, 1317, 1327, 1332, 1353, 1358, 1390, 1424, 1449, 1455, 1463, 1466, 1475, 1475, 1479, 1492, 1537, 1691, 3030, 3035, 3038, 3043, 3071, 3110, 3123, 3125, 3126, 3132, 3138, 3144, 3148, 3224
Zero-point energy: 633.8 kJ/mol
Entropy at 298.15 K (vibrations below 60 cm^-1 counted as 60): 707.9 J/(mol K)
Rotational constants (GHz): 0.272, 0.122, 0.096

35
CSC[P@](CC(=O)c1cnc(P(C)C)s1)c1nc(Br)ns1 C11H14BrN3OP2S3
C 1.1130 -0.1943 -2.3023
H 2.0147 1.6591 0.4937
H 1.5538 -1.0895 3.1376
H 0.0958 4.0915 -2.8875
N -0.1236 -0.5862 -2.4841
C 0.9519 1.8344 0.4259
C 0.1817 -3.1813 1.4815
H -3.8576 3.1644 -0.5899
H -0.7153 -2.5677 1.5682
N 0.5002 2.8282 -0.3863
C -0.8156 2.8694 -0.3765
H -1.4385 4.4479 -3.6972
H 2.4452 -4.8889 2.1424
H 1.0381 -5.9700 1.9552
C 1.4525 -0.7040 2.1228
C -0.9542 3.8150 -2.9543
P -1.7403 4.1196 -1.3258
H -3.9456 3.7948 -2.2286
N 1.8444 -0.6478 -1.2488
Br 1.8990 1.0024 -3.4973
C 1.5476 -5.2756 2.6200
H 2.2820 -0.0342 1.9044
C -0.0109 1.1088 1.0852
P 1.6680 -2.1951 1.0214
S 0.4423 -3.9362 3.1016
H 1.8264 -5.7953 3.5332
H 0.0157 -3.9629 0.7380
C -3.3265 3.2215 -1.5395
S -1.5659 1.7053 0.6522
C 0.1079 -0.0469 1.9769
S -0.4773 -1.6087 -1.2409
C 1.0814 -1.4555 -0.5414
H -3.1829 2.2170 -1.9377
H -1.0299 2.7700 -3.2539
O -0.8775 -0.5090 2.5320

C=C[C@H](C#N)COC(F)(F)F, C6H6F3NO

Vibrational wavenumbers, cm⁻¹: 18, 49, 91, 104, 149, 155, 227, 260, 340, 416, 434, 440, 524, 609, 626, 634, 666, 704, 832, 898, 966, 972, 1019, 1061, 1098, 1115, 1140, 1203, 1258, 1272, 1306, 1321, 1337, 1355, 1442, 1458, 1528, 1694, 2301, 3052, 3071, 3134, 3155, 3192, 3251
Zero-point energy: 310.3 kJ/mol
Entropy at 298.15 K (vibrations below 60 cm^-1 counted as 60): 435.6 J/(mol K)
Rotational constants (GHz): 2.166, 0.552, 0.489

17
C=C[C@H](C#N)COC(F)(F)F C6H6F3NO
C -2.4739 1.0664 -0.5099
C -1.3792 0.8151 0.2019
C 0.0775 1.5521 -1.6476
C 0.8286 -0.2941 -0.2636
F 1.4957 -2.0685 2.6467
H 0.5480 1.7159 0.3677
F 2.7359 -1.9095 0.8910
H -3.4522 0.8937 -0.0877
H -2.4228 1.4509 -1.5195
C 1.4801 -1.8640 1.3446
F 0.8249 -2.8730 0.7640
H 0.3174 -1.0630 -0.8411
N 0.1069 1.9546 -2.7306
O 0.8976 -0.6777 1.1144
H 1.8335 -0.1419 -0.6531
H -1.4511 0.4333 1.2112
C 0.0331 1.0096 -0.2884